Bond dissociation enthalpy by substituent, computed (gas phase, 298.15 K, ±2 kJ/mol):

substituent: molecule | product | bond dissociation enthalpy (kJ/mol)
carboxy: O=C(O)c1ccc(C(=O)O)[nH]1 | O=C(O)c1[c]cc(C(=O)O)[nH]1 + [H] | 504.5
benzyl: O=C(O)c1ccc(Cc2ccccc2)[nH]1 | O=C(O)c1[c]cc(Cc2ccccc2)[nH]1 + [H] | 502.4
phenyl: O=C(O)c1ccc(-c2ccccc2)[nH]1 | O=C(O)c1[c]cc(-c2ccccc2)[nH]1 + [H] | 503.2
acetyl: CC(=O)c1ccc(C(=O)O)[nH]1 | CC(=O)c1c[c]c(C(=O)O)[nH]1 + [H] | 503.5
dimethylamino: CN(C)c1ccc(C(=O)O)[nH]1 | CN(C)c1c[c]c(C(=O)O)[nH]1 + [H] | 502.0
tert-butyl: CC(C)(C)c1ccc(C(=O)O)[nH]1 | CC(C)(C)c1c[c]c(C(=O)O)[nH]1 + [H] | 502.3
vinyl: C=Cc1ccc(C(=O)O)[nH]1 | C=Cc1c[c]c(C(=O)O)[nH]1 + [H] | 503.7
carbamoyl: NC(=O)c1ccc(C(=O)O)[nH]1 | NC(=O)c1c[c]c(C(=O)O)[nH]1 + [H] | 503.6
bromo: O=C(O)c1ccc(Br)[nH]1 | O=C(O)c1[c]cc(Br)[nH]1 + [H] | 503.3
acetoxy: CC(=O)Oc1ccc(C(=O)O)[nH]1 | CC(=O)Oc1c[c]c(C(=O)O)[nH]1 + [H] | 503.9
methylthio: CSc1ccc(C(=O)O)[nH]1 | CSc1c[c]c(C(=O)O)[nH]1 + [H] | 501.9
formyl: O=Cc1ccc(C(=O)O)[nH]1 | O=Cc1c[c]c(C(=O)O)[nH]1 + [H] | 504.4
mercapto: O=C(O)c1ccc(S)[nH]1 | O=C(O)c1[c]cc(S)[nH]1 + [H] | 502.6
acetamido: CC(=O)Nc1ccc(C(=O)O)[nH]1 | CC(=O)Nc1c[c]c(C(=O)O)[nH]1 + [H] | 503.8
methoxy: COc1ccc(C(=O)O)[nH]1 | COc1c[c]c(C(=O)O)[nH]1 + [H] | 502.3
methoxycarbonyl: COC(=O)c1ccc(C(=O)O)[nH]1 | COC(=O)c1c[c]c(C(=O)O)[nH]1 + [H] | 504.0
hydroxy: O=C(O)c1ccc(O)[nH]1 | O=C(O)c1[c]cc(O)[nH]1 + [H] | 502.7
ethyl: CCc1ccc(C(=O)O)[nH]1 | CCc1c[c]c(C(=O)O)[nH]1 + [H] | 502.4
nitro: O=C(O)c1ccc([N+](=O)[O-])[nH]1 | O=C(O)c1[c]cc([N+](=O)[O-])[nH]1 + [H] | 506.0
methylsulfonyl: CS(=O)(=O)c1ccc(C(=O)O)[nH]1 | CS(=O)(=O)c1c[c]c(C(=O)O)[nH]1 + [H] | 504.6
cyano: N#Cc1ccc(C(=O)O)[nH]1 | N#Cc1c[c]c(C(=O)O)[nH]1 + [H] | 506.4
H: O=C(O)c1ccc[nH]1 | O=C(O)c1[c]cc[nH]1 + [H] | 498.1
hydroxymethyl: O=C(O)c1ccc(CO)[nH]1 | O=C(O)c1[c]cc(CO)[nH]1 + [H] | 503.1
cyclopropyl: O=C(O)c1ccc(C2CC2)[nH]1 | O=C(O)c1[c]cc(C2CC2)[nH]1 + [H] | 502.2
trifluoromethyl: O=C(O)c1ccc(C(F)(F)F)[nH]1 | O=C(O)c1[c]cc(C(F)(F)F)[nH]1 + [H] | 505.7
ethynyl: C#Cc1ccc(C(=O)O)[nH]1 | C#Cc1c[c]c(C(=O)O)[nH]1 + [H] | 504.2
aminomethyl: NCc1ccc(C(=O)O)[nH]1 | NCc1c[c]c(C(=O)O)[nH]1 + [H] | 502.0
amino: Nc1ccc(C(=O)O)[nH]1 | Nc1c[c]c(C(=O)O)[nH]1 + [H] | 502.1
chloro: O=C(O)c1ccc(Cl)[nH]1 | O=C(O)c1[c]cc(Cl)[nH]1 + [H] | 503.7
methyl: Cc1ccc(C(=O)O)[nH]1 | Cc1c[c]c(C(=O)O)[nH]1 + [H] | 502.6
fluoro: O=C(O)c1ccc(F)[nH]1 | O=C(O)c1[c]cc(F)[nH]1 + [H] | 503.7
isopropyl: CC(C)c1ccc(C(=O)O)[nH]1 | CC(C)c1c[c]c(C(=O)O)[nH]1 + [H] | 502.4

acetoxy: CC(=O)Oc1cccc(C#N)n1 | CC(=O)Oc1c[c]cc(C#N)n1 + [H] | 475.2
ethyl: CCc1cccc(C#N)n1 | CCc1c[c]cc(C#N)n1 + [H] | 471.5
methoxy: COc1cccc(C#N)n1 | COc1c[c]cc(C#N)n1 + [H] | 473.8
amino: N#Cc1cccc(N)n1 | N#Cc1c[c]cc(N)n1 + [H] | 472.4
acetyl: CC(=O)c1cccc(C#N)n1 | CC(=O)c1c[c]cc(C#N)n1 + [H] | 472.6
trifluoromethyl: N#Cc1cccc(C(F)(F)F)n1 | N#Cc1c[c]cc(C(F)(F)F)n1 + [H] | 475.4
hydroxymethyl: N#Cc1cccc(CO)n1 | N#Cc1c[c]cc(CO)n1 + [H] | 473.4
nitro: N#Cc1cccc([N+](=O)[O-])n1 | N#Cc1c[c]cc([N+](=O)[O-])n1 + [H] | 477.1
vinyl: C=Cc1cccc(C#N)n1 | C=Cc1c[c]cc(C#N)n1 + [H] | 472.3
H: 2-cyanopyridine, N#Cc1ccccn1 | N#Cc1c[c]ccn1 + [H] | 472.4
formyl: N#Cc1cccc(C=O)n1 | N#Cc1c[c]cc(C=O)n1 + [H] | 473.5
dimethylamino: CN(C)c1cccc(C#N)n1 | CN(C)c1c[c]cc(C#N)n1 + [H] | 470.9
chloro: N#Cc1cccc(Cl)n1 | N#Cc1c[c]cc(Cl)n1 + [H] | 474.7
aminomethyl: N#Cc1cccc(CN)n1 | N#Cc1c[c]cc(CN)n1 + [H] | 470.7
methoxycarbonyl: COC(=O)c1cccc(C#N)n1 | COC(=O)c1c[c]cc(C#N)n1 + [H] | 473.8
carboxy: N#Cc1cccc(C(=O)O)n1 | N#Cc1c[c]cc(C(=O)O)n1 + [H] | 475.3
methylsulfonyl: CS(=O)(=O)c1cccc(C#N)n1 | CS(=O)(=O)c1c[c]cc(C#N)n1 + [H] | 474.4
fluoro: N#Cc1cccc(F)n1 | N#Cc1c[c]cc(F)n1 + [H] | 476.3
bromo: N#Cc1cccc(Br)n1 | N#Cc1c[c]cc(Br)n1 + [H] | 474.1
tert-butyl: CC(C)(C)c1cccc(C#N)n1 | CC(C)(C)c1c[c]cc(C#N)n1 + [H] | 470.7
mercapto: N#Cc1cccc(S)n1 | N#Cc1c[c]cc(S)n1 + [H] | 473.2
benzyl: N#Cc1cccc(Cc2ccccc2)n1 | N#Cc1c[c]cc(Cc2ccccc2)n1 + [H] | 471.8
acetamido: CC(=O)Nc1cccc(C#N)n1 | CC(=O)Nc1c[c]cc(C#N)n1 + [H] | 473.3
cyano: N#Cc1cccc(C#N)n1 | N#Cc1c[c]cc(C#N)n1 + [H] | 476.2
methylthio: CSc1cccc(C#N)n1 | CSc1c[c]cc(C#N)n1 + [H] | 472.5
phenyl: N#Cc1cccc(-c2ccccc2)n1 | N#Cc1c[c]cc(-c2ccccc2)n1 + [H] | 472.1
carbamoyl: N#Cc1cccc(C(N)=O)n1 | N#Cc1c[c]cc(C(N)=O)n1 + [H] | 473.5
hydroxy: N#Cc1cccc(O)n1 | N#Cc1c[c]cc(O)n1 + [H] | 474.6
cyclopropyl: N#Cc1cccc(C2CC2)n1 | N#Cc1c[c]cc(C2CC2)n1 + [H] | 471.7
ethynyl: C#Cc1cccc(C#N)n1 | C#Cc1c[c]cc(C#N)n1 + [H] | 473.7
isopropyl: CC(C)c1cccc(C#N)n1 | CC(C)c1c[c]cc(C#N)n1 + [H] | 471.2

methylthio: CSCC(O)(O)C(C)(C)C | CSC[C](O)C(C)(C)C + [OH] | 410.8
4-pyridyl: CC(C)(C)C(O)(O)Cc1ccncc1 | CC(C)(C)[C](O)Cc1ccncc1 + [OH] | 417.3
H: CC(C)(C)C(C)(O)O | C[C](O)C(C)(C)C + [OH] | 417.7
4-fluorophenyl: CC(C)(C)C(O)(O)Cc1ccc(F)cc1 | CC(C)(C)[C](O)Cc1ccc(F)cc1 + [OH] | 417.1
4-aminophenyl: CC(C)(C)C(O)(O)Cc1ccc(N)cc1 | CC(C)(C)[C](O)Cc1ccc(N)cc1 + [OH] | 416.2
2-furyl: CC(C)(C)C(O)(O)Cc1ccco1 | CC(C)(C)[C](O)Cc1ccco1 + [OH] | 414.9